## Calculated effects of one substituent (gas phase, 298.15 K, machine-learned potential, ±2 kJ/mol)

### Bond dissociation enthalpy

substituent,molecule,product,bond dissociation enthalpy (kJ/mol)
amino,NCC(=O)CS,N[CH]C(=O)CS + [H],317.6
dimethylamino,CN(C)CC(=O)CS,CN(C)[CH]C(=O)CS + [H],324.6
hydroxy,O=C(CO)CS,O=C([CH]O)CS + [H],335.3
vinyl,C=CCC(=O)CS,C=C[CH]C(=O)CS + [H],336.4
phenyl,O=C(CS)Cc1ccccc1,O=C([CH]c1ccccc1)CS + [H],350.7
methoxy,COCC(=O)CS,CO[CH]C(=O)CS + [H],351.7
methylthio,CSCC(=O)CS,CS[CH]C(=O)CS + [H],354.7
cyclopropyl,O=C(CS)CC1CC1,O=C([CH]C1CC1)CS + [H],367.5
acetoxy,CC(=O)OCC(=O)CS,CC(=O)O[CH]C(=O)CS + [H],373.0
cyano,N#CCC(=O)CS,N#C[CH]C(=O)CS + [H],376.4
chloro,O=C(CS)CCl,O=C([CH]Cl)CS + [H],377.6
fluoro,O=C(CF)CS,O=C([CH]F)CS + [H],380.6
acetyl,CC(=O)CC(=O)CS,CC(=O)[CH]C(=O)CS + [H],383.6
ethyl,CCCC(=O)CS,CC[CH]C(=O)CS + [H],384.2
isopropyl,CC(C)CC(=O)CS,CC(C)[CH]C(=O)CS + [H],385.2
aminomethyl,NCCC(=O)CS,NC[CH]C(=O)CS + [H],390.6
hydroxymethyl,O=C(CS)CCO,O=C([CH]CO)CS + [H],392.4
nitro,O=C(CS)C[N+](=O)[O-],O=C([CH][N+](=O)[O-])CS + [H],396.9
trifluoromethyl,O=C(CS)CC(F)(F)F,O=C([CH]C(F)(F)F)CS + [H],412.1
methylsulfonyl,CS(=O)(=O)CC(=O)CS,CS(=O)(=O)[CH]C(=O)CS + [H],418.1

substituent,molecule,product,bond dissociation enthalpy (kJ/mol)
tert-butyl,CC(C)(C)c1cc([N+](=O)[O-])on1,CC(C)(C)c1[c]c([N+](=O)[O-])on1 + [H],511.8
phenyl,O=[N+]([O-])c1cc(-c2ccccc2)no1,O=[N+]([O-])c1[c]c(-c2ccccc2)no1 + [H],512.3
cyclopropyl,O=[N+]([O-])c1cc(C2CC2)no1,O=[N+]([O-])c1[c]c(C2CC2)no1 + [H],512.3
vinyl,C=Cc1cc([N+](=O)[O-])on1,C=Cc1[c]c([N+](=O)[O-])on1 + [H],513.5
acetoxy,CC(=O)Oc1cc([N+](=O)[O-])on1,CC(=O)Oc1[c]c([N+](=O)[O-])on1 + [H],515.8
aminomethyl,NCc1cc([N+](=O)[O-])on1,NCc1[c]c([N+](=O)[O-])on1 + [H],516.5
methylthio,CSc1cc([N+](=O)[O-])on1,CSc1[c]c([N+](=O)[O-])on1 + [H],516.7
acetamido,CC(=O)Nc1cc([N+](=O)[O-])on1,CC(=O)Nc1[c]c([N+](=O)[O-])on1 + [H],517.3
methoxy,COc1cc([N+](=O)[O-])on1,COc1[c]c([N+](=O)[O-])on1 + [H],519.0
hydroxy,O=[N+]([O-])c1cc(O)no1,O=[N+]([O-])c1[c]c(O)no1 + [H],519.7
trifluoromethyl,O=[N+]([O-])c1cc(C(F)(F)F)no1,O=[N+]([O-])c1[c]c(C(F)(F)F)no1 + [H],519.9
bromo,O=[N+]([O-])c1cc(Br)no1,O=[N+]([O-])c1[c]c(Br)no1 + [H],520.4
chloro,O=[N+]([O-])c1cc(Cl)no1,O=[N+]([O-])c1[c]c(Cl)no1 + [H],520.8
fluoro,O=[N+]([O-])c1cc(F)no1,O=[N+]([O-])c1[c]c(F)no1 + [H],522.0
acetyl,CC(=O)c1cc([N+](=O)[O-])on1,CC(=O)c1[c]c([N+](=O)[O-])on1 + [H],522.2
formyl,O=Cc1cc([N+](=O)[O-])on1,O=Cc1[c]c([N+](=O)[O-])on1 + [H],522.3
cyano,N#Cc1cc([N+](=O)[O-])on1,N#Cc1[c]c([N+](=O)[O-])on1 + [H],522.4
carbamoyl,NC(=O)c1cc([N+](=O)[O-])on1,NC(=O)c1[c]c([N+](=O)[O-])on1 + [H],523.6
methylsulfonyl,CS(=O)(=O)c1cc([N+](=O)[O-])on1,CS(=O)(=O)c1[c]c([N+](=O)[O-])on1 + [H],524.2
nitro,O=[N+]([O-])c1cc([N+](=O)[O-])on1,O=[N+]([O-])c1[c]c([N+](=O)[O-])on1 + [H],526.2

### Loss of hydrogen from the alcohol

substituent,molecule,product,reaction enthalpy (kJ/mol)
H,C=C(C)CCCO,C=C(C)CCC=O + [H][H],71.7
allyl,C=CCC(CO)CC(=C)C,C=CCC(C=O)CC(=C)C + [H][H],73.0
4-fluorophenyl,C=C(C)CC(CO)c1ccc(F)cc1,C=C(C)CC(C=O)c1ccc(F)cc1 + [H][H],73.5
cyclopropyl,C=C(C)CC(CO)C1CC1,C=C(C)CC(C=O)C1CC1 + [H][H],74.4
cyclobutyl,C=C(C)CC(CO)C1CCC1,C=C(C)CC(C=O)C1CCC1 + [H][H],75.6
4-(trifluoromethyl)phenyl,C=C(C)CC(CO)c1ccc(C(F)(F)F)cc1,C=C(C)CC(C=O)c1ccc(C(F)(F)F)cc1 + [H][H],75.9